**Conformers (computed, isolated molecules, atoms numbered as in the SMILES, hydrogens last, machine-learned potential, ±0.004 eV)**

**CC(=O)C[C@H]1CC[C@@H](c2cccs2)C1**

conformer	shape	energy above the lowest (eV)
1	C1-C2-C4-C5 -171°; C2-C4-C5-C6 65°; C7-C8-C9-C10 -113°	0.000
2	C1-C2-C4-C5 169°; C2-C4-C5-C6 174°; C7-C8-C9-C10 -119°	0.009
3	C1-C2-C4-C5 -171°; C2-C4-C5-C6 68°; C7-C8-C9-C10 -123°	0.012
4	C1-C2-C4-C5 172°; C2-C4-C5-C6 174°; C7-C8-C9-C10 119°	0.019
5	C1-C2-C4-C5 170°; C2-C4-C5-C6 175°; C7-C8-C9-C10 -118°	0.029

**C#CCC/C=N\O**

conformer	shape	energy above the lowest (eV)
1	C2-C3-C4-C5 62°; C3-C4-C5-N6 172°; C5-N6-O7-H14 -180°	0.000
2	C2-C3-C4-C5 -62°; C3-C4-C5-N6 -81°; C5-N6-O7-H14 -179°	0.002
3	C2-C3-C4-C5 179°; C3-C4-C5-N6 79°; C5-N6-O7-H14 178°	0.006

**CNC(C(=O)O)C(=O)O**

conformer	shape	energy above the lowest (eV)
1	C1-N2-C3-C4 125°; N2-C3-C4-O5 -14°; C3-C4-O6-H15 -12°; N2-C3-C7-O8 -179°; C3-C7-O9-H16 -3°; hydrogen bond N2-H···O5 2.15 Å; hydrogen bond O6-H···O8 1.83 Å; hydrogen bond O9-H···N2 1.86 Å	0.000
2	C1-N2-C3-C4 -52°; N2-C3-C4-O5 -32°; C3-C4-O6-H15 -7°; N2-C3-C7-O8 -159°; C3-C7-O9-H16 -5°; hydrogen bond O6-H···O8 1.73 Å; hydrogen bond O9-H···N2 1.92 Å	0.066
3	C1-N2-C3-C4 -157°; N2-C3-C4-O5 -161°; C3-C4-O6-H15 -5°; N2-C3-C7-O8 28°; C3-C7-O9-H16 -176°; hydrogen bond O6-H···N2 1.91 Å	0.133
4	C1-N2-C3-C4 121°; N2-C3-C4-O5 13°; C3-C4-O6-H15 -177°; N2-C3-C7-O8 176°; C3-C7-O9-H16 0°; hydrogen bond N2-H···O5 2.16 Å; hydrogen bond O9-H···N2 1.84 Å	0.166
5	C1-N2-C3-C4 73°; N2-C3-C4-O5 -130°; C3-C4-O6-H15 178°; N2-C3-C7-O8 -157°; C3-C7-O9-H16 -6°; hydrogen bond O9-H···N2 1.96 Å	0.202

**O=C=C(O)CCCO**

conformer	shape	energy above the lowest (eV)
1	C2-C3-O4-H9 117°; C2-C3-C5-C6 -107°; C3-C5-C6-C7 -62°; C5-C6-C7-O8 69°; C6-C7-O8-H16 62°; hydrogen bond O4-H···O8 1.83 Å	0.000
2	C2-C3-O4-H9 119°; C2-C3-C5-C6 -108°; C3-C5-C6-C7 -68°; C5-C6-C7-O8 73°; C6-C7-O8-H16 173°; hydrogen bond O4-H···O8 1.83 Å	0.014
3	C2-C3-O4-H9 147°; C2-C3-C5-C6 -96°; C3-C5-C6-C7 -41°; C5-C6-C7-O8 -52°; C6-C7-O8-H16 -168°; hydrogen bond O4-H···O8 1.90 Å	0.089
4	C2-C3-O4-H9 -104°; C2-C3-C5-C6 -113°; C3-C5-C6-C7 61°; C5-C6-C7-O8 58°; C6-C7-O8-H16 -176°	0.112
5	C2-C3-O4-H9 103°; C2-C3-C5-C6 104°; C3-C5-C6-C7 66°; C5-C6-C7-O8 -77°; C6-C7-O8-H16 66°	0.113

**NC(=O)[C@H]1C[C@H](Br)C(=O)O1**

conformer	shape	energy above the lowest (eV)
1	H11-N1-C2-O3 3°; N1-C2-C4-C5 -117°	0.000
2	H11-N1-C2-O3 174°; N1-C2-C4-C5 -125°	0.048
3	H11-N1-C2-O3 -6°; N1-C2-C4-C5 119°	0.174

**NC(=O)[C@H]1C[C@@H](Br)C(=O)O1**

conformer	shape	energy above the lowest (eV)
1	H11-N1-C2-O3 -175°; N1-C2-C4-C5 -132°	0.000
2	H11-N1-C2-O3 2°; N1-C2-C4-C5 -114°	0.044
3	H11-N1-C2-O3 -7°; N1-C2-C4-C5 82°	0.287